Vibrations (computed, gas phase, harmonic)

COC(=O)CN(C=O)CC(C)(C)C, C9H17NO3

Vibrational wavenumbers, cm⁻¹: 23, 48, 56, 71, 94, 142, 160, 173, 232, 240, 265, 282, 288, 307, 317, 333, 371, 386, 396, 420, 462, 517, 575, 712, 730, 759, 903, 910, 916, 943, 954, 959, 961, 1012, 1031, 1045, 1054, 1069, 1186, 1200, 1214, 1220, 1253, 1254, 1298, 1313, 1336, 1385, 1400, 1402, 1405, 1431, 1433, 1448, 1462, 1480, 1488, 1490, 1496, 1496, 1497, 1508, 1515, 1516, 1528, 1748, 1809, 3000, 3023, 3025, 3028, 3038, 3067, 3084, 3090, 3097, 3101, 3103, 3108, 3108, 3112, 3144, 3151, 3183
Zero-point energy: 680.6 kJ/mol
Entropy at 298.15 K (vibrations below 60 cm^-1 counted as 60): 513.8 J/(mol K)
Rotational constants (GHz): 1.288, 0.437, 0.379

COC(=O)CN(C=O)CC1CC1, C8H13NO3

Vibrational wavenumbers, cm⁻¹: 19, 38, 43, 84, 122, 149, 166, 178, 243, 287, 308, 328, 341, 375, 449, 484, 574, 702, 724, 785, 825, 848, 904, 913, 917, 968, 1006, 1029, 1035, 1051, 1058, 1085, 1139, 1178, 1186, 1204, 1217, 1219, 1226, 1252, 1285, 1326, 1356, 1404, 1429, 1439, 1456, 1472, 1473, 1481, 1497, 1505, 1509, 1519, 1749, 1806, 2998, 3034, 3067, 3077, 3088, 3130, 3138, 3149, 3150, 3165, 3184, 3228, 3244
Zero-point energy: 550.4 kJ/mol
Entropy at 298.15 K (vibrations below 60 cm^-1 counted as 60): 473.4 J/(mol K)
Rotational constants (GHz): 0.988, 0.746, 0.480

COC(=O)CN(C=O)CCc1ccccc1, C12H15NO3

Vibrational wavenumbers, cm⁻¹: 21, 25, 46, 50, 51, 87, 126, 145, 162, 193, 246, 268, 316, 338, 356, 377, 411, 428, 501, 503, 568, 580, 628, 657, 712, 719, 764, 777, 860, 869, 911, 919, 957, 979, 989, 1005, 1007, 1019, 1031, 1042, 1049, 1050, 1106, 1172, 1186, 1188, 1199, 1217, 1224, 1235, 1251, 1256, 1325, 1331, 1357, 1372, 1393, 1407, 1432, 1449, 1468, 1480, 1486, 1490, 1497, 1503, 1509, 1534, 1632, 1654, 1750, 1804, 2984, 3040, 3057, 3067, 3079, 3089, 3110, 3136, 3150, 3166, 3175, 3183, 3188, 3197, 3209
Zero-point energy: 672.7 kJ/mol
Entropy at 298.15 K (vibrations below 60 cm^-1 counted as 60): 533.4 J/(mol K)
Rotational constants (GHz): 0.673, 0.373, 0.300

COC(=O)CN(C=O)CO, C5H9NO4

Vibrational wavenumbers, cm⁻¹: 24, 53, 96, 145, 157, 168, 209, 273, 305, 360, 368, 460, 498, 574, 616, 693, 741, 907, 918, 1006, 1031, 1038, 1044, 1096, 1186, 1208, 1221, 1249, 1278, 1332, 1386, 1420, 1433, 1447, 1454, 1479, 1485, 1499, 1507, 1524, 1758, 1784, 3016, 3031, 3063, 3072, 3112, 3142, 3158, 3191, 3706
Zero-point energy: 400.3 kJ/mol
Entropy at 298.15 K (vibrations below 60 cm^-1 counted as 60): 427.5 J/(mol K)
Rotational constants (GHz): 1.986, 0.911, 0.718